Conformers of O=C(CS)C(=O)CC(F)F, calculated (isolated molecules, atoms numbered as in the SMILES, hydrogens last, ±0.004 eV)

conformer,shape,energy above the lowest (eV)
1,O1-C2-C3-S4 -107°; C2-C3-S4-H13 -80°; O1-C2-C5-O6 -171°; C2-C5-C7-C8 -166°; C5-C7-C8-F9 -172°,0.000
2,O1-C2-C3-S4 106°; C2-C3-S4-H13 77°; O1-C2-C5-O6 167°; C2-C5-C7-C8 -63°; C5-C7-C8-F9 -58°,0.012
3,O1-C2-C3-S4 104°; C2-C3-S4-H13 78°; O1-C2-C5-O6 175°; C2-C5-C7-C8 64°; C5-C7-C8-F9 168°,0.013
4,O1-C2-C3-S4 16°; C2-C3-S4-H13 -31°; O1-C2-C5-O6 -177°; C2-C5-C7-C8 167°; C5-C7-C8-F9 172°,0.044
5,O1-C2-C3-S4 -16°; C2-C3-S4-H13 35°; O1-C2-C5-O6 172°; C2-C5-C7-C8 -57°; C5-C7-C8-F9 -48°,0.057